# Enthalpies of isomers, calculated (isolated molecules, 298.15 K, ±3 kJ/mol)

## C12H10F4N2O4

| isomer | enthalpy above the lowest of these (kJ/mol) |
| --- | --- |
| C=Cc1c(OC(F)(F)F)nc(C)c(C(=O)O)c1NC(=O)CF | 0 |
| CC(=O)N(CCO)C(=O)C#Cc1[nH]c(F)cc1OC(F)(F)F | 226 |

## C7H9BO2S

| isomer | enthalpy above the lowest of these (kJ/mol) |
| --- | --- |
| CSc1ccc(B(O)O)cc1 | 0 |
| C/C(=C\c1cccs1)B(O)O | 49 |